Computed vibrations (gas phase, harmonic)

**Oc1ccc2c(c1)COC[C@H]2S[C@@H]1CCN[C@H](OC(F)(F)F)C1, C15H18F3NO3S**

Vibrational wavenumbers, cm⁻¹: 14, 18, 32, 51, 61, 88, 92, 99, 152, 156, 196, 206, 230, 257, 285, 290, 310, 328, 340, 353, 364, 390, 437, 439, 447, 459, 473, 478, 485, 508, 554, 579, 627, 633, 644, 664, 685, 710, 741, 772, 785, 818, 835, 844, 851, 882, 882, 912, 936, 951, 956, 962, 998, 1015, 1016, 1035, 1063, 1091, 1094, 1134, 1140, 1141, 1156, 1168, 1180, 1181, 1191, 1202, 1218, 1228, 1240, 1260, 1266, 1272, 1288, 1298, 1312, 1319, 1322, 1326, 1340, 1351, 1361, 1370, 1384, 1386, 1413, 1416, 1437, 1478, 1491, 1492, 1494, 1504, 1506, 1514, 1542, 1637, 1672, 2946, 2971, 2974, 2977, 3042, 3048, 3061, 3076, 3097, 3098, 3104, 3126, 3135, 3169, 3185, 3186, 3532, 3841
Zero-point energy: 854 kJ/mol
Entropy at 298.15 K (vibrations below 60 cm^-1 counted as 60): 617.9 J/(mol K)
Rotational constants (GHz): 0.301, 0.199, 0.144

**Oc1ccc2c(c1)COC[C@H]2S[C@@H]1CCN[C@@H](OC(F)(F)F)C1, C15H18F3NO3S**

Vibrational wavenumbers, cm⁻¹: 17, 23, 28, 44, 66, 80, 110, 118, 157, 171, 184, 196, 227, 254, 278, 306, 319, 338, 351, 361, 383, 394, 421, 435, 445, 447, 465, 490, 514, 528, 536, 574, 590, 624, 665, 675, 696, 712, 738, 752, 779, 793, 826, 829, 846, 877, 882, 917, 938, 946, 952, 970, 973, 985, 1011, 1047, 1057, 1078, 1080, 1104, 1131, 1136, 1155, 1167, 1180, 1182, 1216, 1219, 1223, 1231, 1238, 1250, 1257, 1273, 1277, 1302, 1314, 1319, 1321, 1337, 1342, 1353, 1367, 1384, 1385, 1391, 1402, 1409, 1442, 1477, 1490, 1491, 1497, 1508, 1517, 1523, 1540, 1636, 1672, 2966, 2998, 3024, 3042, 3044, 3057, 3070, 3098, 3104, 3105, 3113, 3118, 3124, 3168, 3183, 3184, 3580, 3845
Zero-point energy: 855 kJ/mol
Entropy at 298.15 K (vibrations below 60 cm^-1 counted as 60): 615.7 J/(mol K)
Rotational constants (GHz): 0.356, 0.146, 0.121

**OCC[C@H]1CC[C@H]2CCCC[C@H]2C1, C12H22O**

Vibrational wavenumbers, cm⁻¹: 46, 66, 102, 138, 157, 189, 211, 265, 281, 302, 327, 368, 388, 408, 438, 461, 513, 570, 576, 619, 756, 790, 807, 833, 868, 874, 895, 918, 930, 952, 957, 1001, 1011, 1040, 1049, 1060, 1080, 1086, 1107, 1113, 1124, 1138, 1156, 1159, 1172, 1194, 1222, 1251, 1266, 1279, 1288, 1303, 1313, 1326, 1339, 1346, 1353, 1366, 1368, 1374, 1384, 1387, 1391, 1396, 1404, 1411, 1420, 1424, 1480, 1484, 1488, 1493, 1494, 1496, 1507, 1516, 1522, 2996, 2999, 3000, 3006, 3012, 3015, 3016, 3020, 3022, 3023, 3033, 3037, 3047, 3057, 3060, 3062, 3064, 3072, 3077, 3085, 3106, 3837
Zero-point energy: 857 kJ/mol
Entropy at 298.15 K (vibrations below 60 cm^-1 counted as 60): 463.0 J/(mol K)
Rotational constants (GHz): 1.932, 0.390, 0.360

**OCC[C@H]1CC[C@H]2CCCC[C@@H]2C1, C12H22O**

Vibrational wavenumbers, cm⁻¹: 19, 67, 106, 141, 180, 213, 258, 277, 304, 319, 342, 351, 386, 420, 438, 466, 489, 538, 561, 645, 755, 772, 826, 847, 864, 882, 888, 910, 925, 950, 974, 995, 1008, 1020, 1050, 1061, 1074, 1079, 1102, 1112, 1118, 1126, 1154, 1170, 1180, 1190, 1217, 1240, 1263, 1278, 1286, 1300, 1309, 1328, 1334, 1340, 1366, 1369, 1376, 1377, 1381, 1388, 1388, 1394, 1404, 1406, 1420, 1423, 1479, 1483, 1488, 1490, 1494, 1497, 1503, 1507, 1526, 2964, 2984, 3002, 3004, 3005, 3008, 3014, 3015, 3020, 3020, 3023, 3047, 3048, 3057, 3060, 3062, 3069, 3072, 3077, 3078, 3105, 3838
Zero-point energy: 856 kJ/mol
Entropy at 298.15 K (vibrations below 60 cm^-1 counted as 60): 457.9 J/(mol K)
Rotational constants (GHz): 1.817, 0.406, 0.371